## Heats of reaction, computed (isolated molecules, 298.15 K, machine-learned potential, ±0.7 kcal/mol)

reaction	heat of reaction (kcal/mol)	ΔG (kcal/mol)	log10 K
Fc1cccc(C=CCBr)c1 + chlorine, ClCl = Fc1cccc(C=CC(Cl)Br)c1 + hydrogen chloride, Cl	-25.6	-24.9	18.2
Fc1cccc(C=CCBr)c1 + hydrogen chloride, Cl = Fc1cccc(CC(Cl)CBr)c1	-13.4	-1.7	1.2
Fc1cccc(C=CCBr)c1 + ammonia, N = NCC=Cc1cccc(F)c1 + hydrogen bromide, Br	5.5	5.8	-4.2
Fc1cccc(C=CCBr)c1 + 1,3-butadiene, C=CC=C = Fc1cccc(C2CC=CCC2CBr)c1	-38.7	-23.1	16.9
Fc1cccc(C=CCBr)c1 + hydrogen bromide, Br = Fc1cccc(C(Br)CCBr)c1	-15.0	-3.4	2.5
Fc1cccc(C=CCBr)c1 + nitric acid, O[N+](=O)[O-] = O=[N+]([O-])c1c(F)cccc1C=CCBr + water, O	-21.4	-20.0	14.6
Fc1cccc(C=CCBr)c1 + bromine, BrBr = Fc1cccc(C(Br)C(Br)CBr)c1	-24.5	-12.1	8.9
Fc1cccc(C=CCBr)c1 + nitric acid, O[N+](=O)[O-] = O=[N+]([O-])c1ccc(C=CCBr)cc1F + water, O	-23.0	-21.5	15.8
OCCN1CCN=N1 = O=CCN1CCN=N1 + hydrogen, [H][H]	20.4	10.9	-8.0
OCCN1CCN=N1 + chlorine, ClCl = OCC(Cl)N1CCN=N1 + hydrogen chloride, Cl	-32.3	-31.9	23.4
OCCN1CCN=N1 + methane, C = ethanol, CCO + CN1CCN=N1	5.5	2.9	-2.2
OCCN1CCN=N1 = C=CN1CCN=N1 + water, O	5.7	-5.8	4.2
OCCN1CCN=N1 + methane, C = CCN1CCN=N1 + methanol, CO	6.9	4.4	-3.2
OCCN1CCN=N1 + chlorine, ClCl = OC(Cl)CN1CCN=N1 + hydrogen chloride, Cl	-33.8	-33.3	24.4
CS(=O)(=O)COC(=O)OCN + chlorine, ClCl = CS(=O)(=O)COC(=O)OC(N)Cl + hydrogen chloride, Cl	-27.8	-26.7	19.6
CS(=O)(=O)COC(=O)OCN + water, O = CS(=O)(=O)COC(=O)O + NCO	4.9	3.4	-2.5
CS(=O)(=O)COC(=O)OCN + water, O = CS(=O)(=O)CO + NCOC(=O)O	-1.0	-2.6	1.9
CS(=O)(=O)COC(=O)OCN + chlorine, ClCl = CS(=O)(=O)C(Cl)OC(=O)OCN + hydrogen chloride, Cl	-26.0	-25.4	18.6
CP(C)(=O)CCS(C)(=O)=O + chlorine, ClCl = CP(=O)(CCl)CCS(C)(=O)=O + hydrogen chloride, Cl	-25.0	-24.3	17.8
CP(C)(=O)CCS(C)(=O)=O + chlorine, ClCl = CP(C)(=O)CC(Cl)S(C)(=O)=O + hydrogen chloride, Cl	-25.4	-25.5	18.7
CP(C)(=O)CCS(C)(=O)=O + methane, C = CCP(C)(C)=O + dimethyl sulfone, CS(C)(=O)=O	4.5	1.4	-1.0
CP(C)(=O)CCS(C)(=O)=O + methane, C = CCS(C)(=O)=O + trimethylphosphine oxide, CP(C)(C)=O	2.5	-0.3	0.2
CS(=O)(=O)c1ncc(Br)cn1 + nitric acid, O[N+](=O)[O-] = CS(=O)(=O)c1ncc(Br)c([N+](=O)[O-])n1 + water, O	-20.2	-19.0	13.9
CS(=O)(=O)c1ncc(Br)cn1 + hydrogen chloride, Cl = CS(=O)(=O)c1ncc(Cl)cn1 + hydrogen bromide, Br	1.2	1.2	-0.9
CS(=O)(=O)c1ncc(Br)cn1 + chlorine, ClCl = O=S(=O)(CCl)c1ncc(Br)cn1 + hydrogen chloride, Cl	-22.5	-21.7	15.9
CS(=O)(=O)c1ncc(Br)cn1 + chlorine, ClCl = CS(=O)(=O)c1ncc(Br)c(Cl)n1 + hydrogen chloride, Cl	-28.4	-27.6	20.2
COCCC(=O)OC(C)CC(F)F + methane, C = CC(=O)OC(C)CC(F)F + CCOC	2.4	-0.9	0.6
COCCC(=O)OC(C)CC(F)F + chlorine, ClCl = COCCC(=O)OC(C)(Cl)CC(F)F + hydrogen chloride, Cl	-26.4	-24.9	18.3
COCCC(=O)OC(C)CC(F)F + methane, C = CC(CC(F)F)OC=O + CCCOC	10.9	8.6	-6.3
COCCC(=O)OC(C)CC(F)F + chlorine, ClCl = CC(CC(F)F)OC(=O)CCOCCl + hydrogen chloride, Cl	-30.9	-29.9	21.9
COCCC(=O)OC(C)CC(F)F + water, O = CC(O)CC(F)F + COCCC(=O)O	3.7	1.3	-1.0